**Conformers (computed, isolated molecules, atoms numbered as in the SMILES, hydrogens last, ±0.4 kJ/mol)**

**Fc1ccc(CC[C@H](Cl)[C@H]2CO2)cc1**

conformer,shape,ΔE (kJ/mol)
1,C4-C5-C6-C7 -74°; C5-C6-C7-C8 -58°; C6-C7-C8-Cl9 -64°; C7-C8-C10-C11 -144°,0.00
2,C4-C5-C6-C7 72°; C5-C6-C7-C8 65°; C6-C7-C8-Cl9 -173°; C7-C8-C10-C11 -151°,1.24
3,C4-C5-C6-C7 -89°; C5-C6-C7-C8 180°; C6-C7-C8-Cl9 -66°; C7-C8-C10-C11 -145°,3.98
4,C4-C5-C6-C7 -88°; C5-C6-C7-C8 -178°; C6-C7-C8-Cl9 63°; C7-C8-C10-C11 -138°,6.49
5,C4-C5-C6-C7 -116°; C5-C6-C7-C8 62°; C6-C7-C8-Cl9 51°; C7-C8-C10-C11 -138°,7.19

**Fc1ccc(CC[C@H](Cl)[C@@H]2CO2)cc1**

conformer,shape,ΔE (kJ/mol)
1,C4-C5-C6-C7 -75°; C5-C6-C7-C8 -58°; C6-C7-C8-Cl9 -62°; C7-C8-C10-C11 -92°,0.00
2,C4-C5-C6-C7 104°; C5-C6-C7-C8 -58°; C6-C7-C8-Cl9 -66°; C7-C8-C10-C11 24°,0.97
3,C4-C5-C6-C7 -75°; C5-C6-C7-C8 -58°; C6-C7-C8-Cl9 -62°; C7-C8-C10-C11 138°,2.58
4,C4-C5-C6-C7 -87°; C5-C6-C7-C8 179°; C6-C7-C8-Cl9 -70°; C7-C8-C10-C11 23°,3.93
5,C4-C5-C6-C7 50°; C5-C6-C7-C8 61°; C6-C7-C8-Cl9 -175°; C7-C8-C10-C11 -99°,6.08